Bond dissociation enthalpies of CSC(=S)Cc1ccc(C)cc1, computed (isolated molecules, 298.15 K, ±0.5 kcal/mol):

bond  radicals formed                bond dissociation enthalpy (kcal/mol)
C-S   [CH3] + Cc1ccc(CC([S])=S)cc1   68.7
C-C   CS[C]=S + [CH2]c1ccc(C)cc1     69.0
C-S   C[S] + Cc1ccc(C[C]=S)cc1       77.5
C-H   CSC(=S)[CH]c1ccc(C)cc1 + [H]   81.0
C-H   [CH2]c1ccc(CC(=S)SC)cc1 + [H]  89.3
C-C   [CH2]C(=S)SC + Cc1cc[c]cc1     90.9
C-H   [CH2]SC(=S)Cc1ccc(C)cc1 + [H]  95.0
C-C   CSC(=S)Cc1cc[c]cc1 + [CH3]     103.4
C-H   CSC(=S)Cc1c[c]c(C)cc1 + [H]    112.5
C-H   CSC(=S)Cc1[c]cc(C)cc1 + [H]    113.1